Tautomeric equilibria, computed (isolated molecules, 298.15 K, from a machine-learned potential, ±0.02 eV):

{"tautomer_a": "O=C(O)c1cnc(=O)[nH]c1", "tautomer_b": "O=C(O)c1cnc(O)nc1", "delta_h_a_to_b_ev": -0.074, "delta_g_a_to_b_ev": -0.066}
{"tautomer_a": "O=C1N=CC(=C(O)O)C=N1", "tautomer_b": "O=C(O)c1cnc(O)nc1", "delta_h_a_to_b_ev": -1.669, "delta_g_a_to_b_ev": -1.644}
{"tautomer_a": "O=C1N=CC(C(=O)O)C=N1", "tautomer_b": "O=C(O)c1cnc(O)nc1", "delta_h_a_to_b_ev": -1.351, "delta_g_a_to_b_ev": -1.323}